## Proton affinities, computed (gas phase, 298.15 K, ±0.5 kcal/mol)

### O=CC=CCOO

ion formed: atom | proton affinity (kcal/mol)
OOCC=CC=[OH+]: O | 199.0
O=CC=CC[OH+]O: O | 173.0
O=CC=CCO[OH2+]: O | 168.2

### O=[N+]([O-])c1ccc(C=CCOO)cc1

O=[N+]([O-])c1ccc(C=CC[OH+]O)cc1: O | 180.4
O=[N+]([O-])c1ccc(C=CCO[OH2+])cc1: O | 175.8